Calculated enthalpies of isomers (gas phase, 298.15 K)

**C11H12ClNO (±3 kJ/mol)**

isomer: ΔH relative to the lowest isomer listed (kJ/mol)
CC(=O)N/C=C(/C)c1ccc(Cl)cc1: 0
Cc1ccc(C[C@](O)(C#N)CCl)cc1: 40
CCC[C@](O)(C#N)c1ccc(Cl)cc1: 49
CC#CC[C@](N)(O)c1ccc(Cl)cc1: 146
C#CCC[C@](N)(O)c1ccc(Cl)cc1: 167

**C5H3ClN2 (±1.5 kJ/mol)**

N#Cc1cc(Cl)c[nH]1: 0
C#Cc1c[nH]c(Cl)n1: 126
C#Cc1nc(Cl)c[nH]1: 127

**C9H13F3OSi (±1 kJ/mol)**

C=C/C=C(/C(=O)C(F)(F)F)[Si](C)(C)C: 0
C=C/C=C(\C(=O)C(F)(F)F)[Si](C)(C)C: 2

**C9H17F3OSi (±1 kJ/mol)**

C[Si](C)(C)[C@H]1CC[C@@H](OC(F)(F)F)C1: 0
C[Si](C)(C)[C@H]1CC[C@H](OC(F)(F)F)C1: 1